Computed geometry (gas phase, Å, at the energy minimum)

44
C15H22F3NO2S
H -1.95 1.06 -1.36
C 2.02 -0.94 0.76
C -1.83 0.95 1.58
H -0.32 -3.19 0.00
H -2.38 1.76 3.55
H -0.56 0.97 -2.41
F 1.40 -4.81 -3.24
C 0.63 -3.77 -2.89
H 3.44 -3.46 0.38
H 0.21 3.21 -1.61
C 1.66 -3.43 -0.80
H 0.30 1.07 1.78
C -0.46 1.37 1.04
H 0.97 1.04 -0.53
C -0.23 -0.73 -0.30
C 0.69 -2.90 0.25
C -0.08 0.78 -0.33
H -1.59 4.19 2.46
H 1.99 0.13 0.95
C -2.27 2.10 2.52
H -1.41 3.31 -2.27
C -1.32 3.45 -0.12
H -1.77 -0.01 2.09
H -0.46 3.08 3.20
F 0.26 -3.14 -3.98
H 0.97 -3.34 1.22
N 0.74 -1.46 0.36
H -2.54 0.82 0.76
C -1.19 3.18 2.40
C -0.91 1.38 -1.46
H -2.37 3.19 0.01
O 1.28 -2.91 -2.09
C -0.82 2.90 -1.45
H 0.50 3.33 1.01
F -0.46 -4.30 -2.31
O -1.20 -1.28 -0.78
H -3.24 2.48 2.21
H 3.73 -3.37 -1.36
H 2.32 -1.43 1.69
C -0.51 2.91 1.05
S 3.32 -1.22 -0.48
H 1.61 -4.52 -0.82
C 3.10 -3.01 -0.55
H -1.27 4.55 -0.11

Structure: O=C([C@H]1CCC[C@H]2CCC[C@H]21)N1CSC[C@H](OC(F)(F)F)C1

44
C15H22F3NO2S
H -0.49 1.06 -4.17
H -3.49 -0.13 -3.29
C -1.04 1.23 -1.45
C 0.35 1.01 -0.88
C 0.76 -2.50 4.85
H 1.37 1.88 -2.55
H 3.59 0.34 0.86
C -1.47 0.18 -2.48
H -2.86 1.51 -3.44
F -0.06 -1.62 5.44
H -0.11 -1.58 2.79
H -0.76 -0.66 -4.34
H 2.35 0.69 -1.70
H -4.15 1.87 -1.48
H -2.31 2.32 -0.05
H -1.51 -0.79 -1.98
C 1.71 -1.52 1.62
C 2.57 0.66 1.04
C 0.92 -0.16 -3.08
H 0.62 1.88 -0.27
H -4.03 0.19 -0.99
C -2.24 1.34 -0.50
H 1.32 -2.41 1.13
C -0.48 0.11 -3.63
C 0.90 0.28 3.19
H 0.93 -1.14 -2.60
H 0.70 0.45 4.24
C 0.47 -0.22 0.01
S 2.47 1.09 2.83
F -0.02 -3.45 4.32
C -2.89 0.63 -2.79
H 0.10 0.75 2.61
H -0.97 2.18 -2.00
C 0.92 -1.22 2.89
F 1.51 -3.06 5.79
H 1.65 -0.19 -3.89
C 1.34 0.90 -2.06
H -2.16 0.60 0.29
H 2.75 -1.68 1.89
O -0.39 -1.08 0.09
N 1.65 -0.39 0.71
O 1.58 -1.94 3.95
C -3.47 1.02 -1.40
H 2.37 1.55 0.45

Structure: O=C([C@H]1CCC[C@@H]2CCC[C@H]21)N1CSC[C@H](OC(F)(F)F)C1